**Proton affinities (computed, gas phase, 298.15 K, ±2 kJ/mol)**

**CSCC=CCSC**

| ion formed | atom | proton affinity (kJ/mol) |
| --- | --- | --- |
| CSCC=CC[SH+]C | S | 849.4 |

**CSCC=CC[N+](=O)[O-]**

| ion formed | atom | proton affinity (kJ/mol) |
| --- | --- | --- |
| C[SH+]CC=CC[N+](=O)[O-] | S | 833.8 |